Bond lengths and angles of CCO[C@]1([C@H](C)c2cnc[nH]2)CCC[C@@H]1C(C)C (computed, gas phase, atoms numbered as in the SMILES, hydrogens last)

| bond | length (Å) |
| --- | --- |
| C1-C2 | 1.511 |
| C2-O3 | 1.420 |
| O3-C4 | 1.445 |
| C4-C5 | 1.547 |
| C5-C6 | 1.528 |
| C5-C7 | 1.499 |
| C7:C8 | 1.372 |
| C8:N9 | 1.379 |
| N9:C10 | 1.311 |
| C10:N11 | 1.358 |
| C4-C12 | 1.532 |
| C12-C13 | 1.528 |
| C13-C14 | 1.544 |
| C14-C15 | 1.545 |
| C15-C16 | 1.538 |
| C16-C17 | 1.528 |
| C16-C18 | 1.529 |
| C15-C4 | 1.544 |
| N11:C7 | 1.375 |
| C1-H19 | 1.089 |
| C1-H20 | 1.090 |
| C1-H21 | 1.089 |
| C2-H22 | 1.094 |
| C2-H23 | 1.093 |
| C5-H24 | 1.096 |
| C6-H25 | 1.087 |
| C6-H26 | 1.089 |
| C6-H27 | 1.089 |
| C8-H28 | 1.076 |
| C10-H29 | 1.076 |
| N11-H30 | 1.006 |
| C12-H31 | 1.090 |
| C12-H32 | 1.089 |
| C13-H33 | 1.090 |
| C13-H34 | 1.088 |
| C14-H35 | 1.089 |
| C14-H36 | 1.088 |
| C15-H37 | 1.095 |
| C16-H38 | 1.091 |
| C17-H39 | 1.086 |
| C17-H40 | 1.091 |
| C17-H41 | 1.091 |
| C18-H42 | 1.091 |
| C18-H43 | 1.092 |
| C18-H44 | 1.090 |

| angle | value (degrees) |
| --- | --- |
| C1-C2-O3 | 107.3 |
| C2-O3-C4 | 117.5 |
| O3-C4-C5 | 109.1 |
| O3-C4-C12 | 109.9 |
| O3-C4-C15 | 106.6 |
| C5-C4-C12 | 113.2 |
| C5-C4-C15 | 117.0 |
| C12-C4-C15 | 100.5 |
| C4-C5-C6 | 114.0 |
| C4-C5-C7 | 113.6 |
| C6-C5-C7 | 109.1 |
| C5-C7-C8 | 132.0 |
| C5-C7-N11 | 123.4 |
| C8-C7-N11 | 104.5 |